# Electron affinities of radicals, calculated (gas phase, 298.15 K, ±0.5 kcal/mol)

radical	anion	electron affinity (kcal/mol)
CC1CCN([S])CC1	CC1CCN([S-])CC1	28.3